**Calculated effects of one substituent (isolated molecules, 298.15 K, machine-learned potential, ±2 kJ/mol)**

**Bond dissociation enthalpy**

| substituent | molecule | product | bond dissociation enthalpy (kJ/mol) |
| --- | --- | --- | --- |
| methylsulfonyl | CS(=O)(=O)c1nc(C(N)=O)c[nH]1 | CS(=O)(=O)C1=NC(C(N)=O)=C[N]1 + [H] | 431 |
| carboxy | NC(=O)c1c[nH]c(C(=O)O)n1 | NC(=O)C1=C[N]C(C(=O)O)=N1 + [H] | 437 |
| phenyl | NC(=O)c1c[nH]c(-c2ccccc2)n1 | NC(=O)C1=C[N]C(c2ccccc2)=N1 + [H] | 377 |
| methyl | Cc1nc(C(N)=O)c[nH]1 | CC1=NC(C(N)=O)=C[N]1 + [H] | 397 |
| aminomethyl | NCc1nc(C(N)=O)c[nH]1 | NCC1=NC(C(N)=O)=C[N]1 + [H] | 408 |

| substituent | molecule | product | bond dissociation enthalpy (kJ/mol) |
| --- | --- | --- | --- |
| silyl | CC#CCC(=O)[SiH3] | [CH2]C#CC + O=[C][SiH3] | 265 |
| acetamido | CC#CCC(=O)NC(C)=O | [CH2]C#CC + CC(=O)N[C]=O | 321 |
| acetoxy | CC#CCC(=O)OC(C)=O | [CH2]C#CC + CC(=O)O[C]=O | 323 |
| acetyl | CC#CCC(=O)C(C)=O | [CH2]C#CC + CC(=O)[C]=O | 297 |
| H | CC#CCC=O | [CH2]C#CC + [CH]=O | 297 |

**Proton affinity**

| substituent | molecule | product | proton affinity (kJ/mol) |
| --- | --- | --- | --- |
| carboxy | C#CCNC(=O)NCC(=O)O | C#CCNC(=[OH+])NCC(=O)O | 919 |
| ethynyl | C#CCNC(=O)NCC#C | C#CCNC(=[OH+])NCC#C | 916 |
| acetoxy | C#CCNC(=O)NCOC(C)=O | C#CCNC(=[OH+])NCOC(C)=O | 925 |
| ethyl | C#CCNC(=O)NCCC | C#CCNC(=[OH+])NCCC | 919 |
| formyl | C#CCNC(=O)NCC=O | C#CCNC(=[OH+])NCC=O | 913 |